Geometry, computed (isolated molecules, Å, at the energy minimum):

C=Cc1nc(CSc2ccccc2CO)n[nH]1, C12H13N3OS

30
C=Cc1nc(CSc2ccccc2CO)n[nH]1 C12H13N3OS
H 2.401 1.845 -1.131
H -1.400 2.447 1.955
H -2.404 1.727 -1.436
C 1.043 -1.245 -1.326
O -2.455 0.056 -0.213
C 0.280 1.652 -0.868
N 1.611 -2.442 0.274
C -2.210 1.438 -0.400
N -0.124 -1.608 -0.731
C 1.796 2.441 0.839
H -2.377 -2.064 0.820
H 2.166 -0.065 -2.662
C 0.723 2.619 1.706
H -1.732 -0.441 -0.629
H 0.837 -0.941 -3.424
C -1.858 -2.782 1.439
C -0.564 2.316 1.281
C 1.134 -0.384 -2.535
H -2.420 -3.297 2.203
H 2.218 -2.912 0.921
H 2.801 2.679 1.156
C 0.268 -2.363 0.287
C -0.808 1.825 -0.001
H -2.921 1.966 0.233
H -0.043 -3.720 1.940
C -0.553 -3.018 1.292
S -0.002 1.029 -2.505
H 0.889 2.994 2.706
C 1.572 1.969 -0.448
N 2.131 -1.721 -0.744

Rotational constants (GHz): 0.548, 0.387, 0.346

O=CCOC(=O)NCBr, C4H6BrNO3

15
O=CCOC(=O)NCBr C4H6BrNO3
C 0.872 0.024 -0.114
H 0.332 -0.848 2.179
O -0.823 -2.502 -0.171
O -0.346 0.098 0.462
H 1.871 0.931 -1.580
Br 0.078 3.466 -0.603
H 0.063 2.034 -2.633
C -0.533 -0.825 1.515
H -1.038 1.382 -1.382
H -1.403 -0.484 2.074
C -0.790 -2.219 0.997
O 1.783 -0.650 0.293
N 0.937 0.815 -1.228
H -0.957 -2.976 1.784
C -0.047 1.754 -1.594

Rotational constants (GHz): 2.778, 0.475, 0.458

c1ccc(N[C@@H]2CCN[C@@H]3CCCCC[C@H]32)cc1, C16H24N2

42
c1ccc(N[C@@H]2CCN[C@@H]3CCCCC[C@H]32)cc1 C16H24N2
H -2.501 -1.154 1.699
N -0.742 1.093 -2.496
H -0.248 -5.435 2.688
C 0.423 0.782 -0.388
H 3.941 2.863 -0.662
H -2.178 -0.309 -3.061
C -0.676 -2.284 1.490
H 0.957 -3.679 1.464
C 1.105 1.452 0.809
H -2.645 0.656 -1.653
H -1.359 0.201 0.630
C 0.637 2.968 -1.723
C -1.240 -0.908 -1.218
C 2.864 2.830 -0.483
H 1.187 0.272 -0.987
H 0.270 3.332 -2.686
H -2.589 -5.066 3.433
C -1.997 -2.086 1.908
C -0.592 -0.287 0.021
C -2.671 -3.084 2.603
C -0.259 1.795 -1.310
C -1.800 0.151 -2.149
H 0.888 -1.663 0.403
N 0.062 -1.291 0.849
H 0.579 2.376 1.069
H -3.690 -2.906 2.918
H -0.472 -1.476 -1.751
C -2.057 -4.295 2.895
C -0.745 -4.499 2.477
H -1.096 1.769 -3.160
H 2.595 3.801 -0.055
C 2.582 1.741 0.548
H -2.022 -1.607 -0.918
H -1.113 2.212 -0.745
H 3.067 2.020 1.486
H 3.055 0.809 0.224
C -0.064 -3.510 1.783
C 2.138 2.694 -1.823
H 1.026 0.790 1.671
H 2.571 3.424 -2.510
H 2.319 1.713 -2.269
H 0.489 3.791 -1.020

Rotational constants (GHz): 0.880, 0.218, 0.189

CP(C)c1cc(CC(=O)O)no1, C7H10NO3P

22
CP(C)c1cc(CC(=O)O)no1 C7H10NO3P
C 1.879 1.774 2.395
H 1.000 1.548 2.997
O -2.998 -1.188 -3.741
O -0.520 0.231 1.224
C 0.176 0.264 -0.875
H -2.741 -1.876 -4.367
C -1.954 -1.027 -2.904
H 1.274 -1.012 2.891
O -0.940 -1.664 -2.992
H 1.731 2.723 1.883
C 0.571 0.319 0.424
C -1.238 0.137 -0.805
H 2.747 1.870 3.045
H 3.052 -1.003 2.896
P 2.225 0.458 1.160
H -3.235 -0.091 -1.483
C 2.164 -1.010 2.264
H 2.183 -1.917 1.661
H 0.799 0.285 -1.749
H -2.276 1.001 -2.458
C -2.242 0.061 -1.902
N -1.657 0.117 0.435

Rotational constants (GHz): 2.234, 0.357, 0.336

C[S@@](=O)[C@@H]1C[N@@]1CC#N, C5H8N2OS

17
C[S@@](=O)[C@@H]1C[N@@]1CC#N C5H8N2OS
H 0.728 -0.691 2.693
N 1.916 -2.709 0.575
C 1.497 -1.748 1.061
C 0.903 -0.526 1.631
H -0.957 -2.175 0.616
O -1.539 0.614 -2.646
C -0.498 -0.300 -0.412
H -0.174 3.048 -1.756
H 0.298 -0.761 -0.990
H 0.417 2.330 -0.233
N -0.350 -0.109 1.019
H 0.913 1.636 -1.822
C -1.266 -1.141 0.535
H -2.312 -0.932 0.709
C 0.120 2.126 -1.260
S -1.320 1.052 -1.251
H 1.624 0.285 1.533

Rotational constants (GHz): 2.816, 0.782, 0.763

C[S@@](=O)[C@H]1C[N@@]1CC#N, C5H8N2OS

17
C[S@@](=O)[C@H]1C[N@@]1CC#N C5H8N2OS
H 0.200 0.035 2.002
H -0.247 2.319 -1.270
N 0.644 0.458 -1.146
O -1.983 -0.713 0.334
C -0.132 1.533 -0.525
H -1.175 -0.320 -2.055
H 1.080 -1.524 1.960
S -0.754 -1.540 0.450
C -0.097 -0.440 -2.027
H 1.351 -1.526 -0.714
H 0.391 -0.693 -2.956
C 0.611 2.086 0.611
C 0.448 -0.927 -0.739
C 0.101 -1.045 1.949
H -0.499 -1.413 2.777
N 1.181 2.494 1.530
H -1.119 1.219 -0.181

Rotational constants (GHz): 1.916, 1.224, 0.932